## Computed reaction energies (gas phase, 298.15 K, from a machine-learned potential, ±0.9 kcal/mol)

reaction: type; heat of reaction (kcal/mol); ΔG (kcal/mol)
- COC(=O)CCc1cccc(OC(C)=O)c1 + ClCl -> COC(=O)CCc1ccc(Cl)c(OC(C)=O)c1 + Cl: chlorination of the aromatic ring; -28.2; -27.5
- COC(=O)CCc1cccc(OC)c1 + O -> CO + COc1cccc(CCC(=O)O)c1: hydrolysis of the C(=O)-O bond; 5.0; 3.5